## Calculated geometry (gas phase, Å, at the energy minimum)

17
C5H6F3NO2
O -1.5497 -0.2638 -0.9750
C -0.8806 -1.5679 0.9272
H -1.0205 -0.6833 -1.6639
F -0.3796 -2.5911 0.2071
N 0.2808 3.1551 1.3654
C -0.7634 -0.2456 0.1805
H 1.8630 1.6901 -0.9419
C 0.8418 1.5280 -0.6038
F -2.1389 -1.8643 1.2144
H 1.3268 -0.0993 0.7199
O 1.1268 -0.6943 -1.2636
C 0.5354 2.4562 0.4810
H 0.1703 1.7164 -1.4407
H -1.1659 0.5122 0.8543
C 0.6975 0.0776 -0.1541
F -0.1923 -1.5221 2.0732
H 1.2485 -1.6038 -0.9799
SMILES: N#CC[C@H](O)[C@@H](O)C(F)(F)F